Computed enthalpies of isomers of C8H11NO5 (isolated molecules, 298.15 K, ±1 kJ/mol):

isomer	enthalpy above the lowest of these (kJ/mol)
CC(=O)N[C@H]1C[C@@H](OC(C)=O)C(=O)O1	0
CC(=O)N[C@H]1C[C@H](OC(C)=O)C(=O)O1	3